Conformers, computed (gas phase, atoms numbered as in the SMILES, hydrogens last, ±0.4 kJ/mol)

**C=C[C@H]1CC[C@@H]1c1ccc(N)cc1**

{"conformer": "1", "shape": "C1-C2-C3-C4 133°; C5-C6-C7-C8 -52°; C9-C10-N11-H25 -28°", "energy_above_the_lowest_kj_per_mol": 0.0}
{"conformer": "2", "shape": "C1-C2-C3-C4 133°; C5-C6-C7-C8 137°; C9-C10-N11-H25 -27°", "energy_above_the_lowest_kj_per_mol": 0.1}
{"conformer": "3", "shape": "C1-C2-C3-C4 129°; C5-C6-C7-C8 -157°; C9-C10-N11-H25 -156°", "energy_above_the_lowest_kj_per_mol": 0.4}
{"conformer": "4", "shape": "C1-C2-C3-C4 9°; C5-C6-C7-C8 -47°; C9-C10-N11-H25 -27°", "energy_above_the_lowest_kj_per_mol": 0.6}
{"conformer": "5", "shape": "C1-C2-C3-C4 127°; C5-C6-C7-C8 35°; C9-C10-N11-H25 156°", "energy_above_the_lowest_kj_per_mol": 0.6}

**CN/C(=C\c1n[nH]c(C(=O)Oc2cccc(C)c2)n1)[C@H](Br)CO**

{"conformer": "1", "shape": "C1-N2-C3-C4 135°; C3-C4-C5-N6 -177°; N7-C8-C9-O10 0°; C8-C9-O11-C12 -179°; C9-O11-C12-C13 68°; hydrogen bond N2-H···N19 1.99 Å", "energy_above_the_lowest_kj_per_mol": 0.0}
{"conformer": "2", "shape": "C1-N2-C3-C4 165°; C3-C4-C5-N6 0°; N7-C8-C9-O10 0°; C8-C9-O11-C12 -178°; C9-O11-C12-C13 -121°; hydrogen bond N2-H···N6 1.99 Å", "energy_above_the_lowest_kj_per_mol": 0.9}
{"conformer": "3", "shape": "C1-N2-C3-C4 164°; C3-C4-C5-N6 2°; N7-C8-C9-O10 -3°; C8-C9-O11-C12 179°; C9-O11-C12-C13 -72°; hydrogen bond N2-H···N6 1.99 Å", "energy_above_the_lowest_kj_per_mol": 1.3}
{"conformer": "4", "shape": "C1-N2-C3-C4 -166°; C3-C4-C5-N6 -1°; N7-C8-C9-O10 -1°; C8-C9-O11-C12 -179°; C9-O11-C12-C13 101°; hydrogen bond N2-H···N6 1.98 Å", "energy_above_the_lowest_kj_per_mol": 2.8}
{"conformer": "5", "shape": "C1-N2-C3-C4 -158°; C3-C4-C5-N6 180°; N7-C8-C9-O10 1°; C8-C9-O11-C12 -179°; C9-O11-C12-C13 -124°; hydrogen bond N2-H···N19 1.97 Å", "energy_above_the_lowest_kj_per_mol": 4.0}

**CCO/N=C/[C@H]1CS[C@@](CN)([P@@](C)C/N=C\n2ccnc2)N[C@H]1Br**

{"conformer": "1", "shape": "C1-C2-O3-N4 -71°; C2-O3-N4-C5 171°; N4-C5-C6-C7 -112°; S8-C9-C10-N11 -47°; C9-C10-N11-H36 75°; C5 on C6 axial; C10 on C9 axial; P12 on C9 equatorial; Br24 on C23 equatorial; hydrogen bond N22-H···N4 2.15 Å", "energy_above_the_lowest_kj_per_mol": 0.0}
{"conformer": "2", "shape": "C1-C2-O3-N4 177°; C2-O3-N4-C5 179°; N4-C5-C6-C7 -41°; S8-C9-C10-N11 178°; C9-C10-N11-H36 -68°", "energy_above_the_lowest_kj_per_mol": 4.8}
{"conformer": "3", "shape": "C1-C2-O3-N4 -74°; C2-O3-N4-C5 175°; N4-C5-C6-C7 93°; S8-C9-C10-N11 -177°; C9-C10-N11-H36 75°; C5 on C6 axial; C10 on C9 axial; P12 on C9 equatorial; Br24 on C23 equatorial", "energy_above_the_lowest_kj_per_mol": 10.6}
{"conformer": "4", "shape": "C1-C2-O3-N4 -74°; C2-O3-N4-C5 178°; N4-C5-C6-C7 112°; S8-C9-C10-N11 -173°; C9-C10-N11-H36 54°; C5 on C6 axial; C10 on C9 axial; P12 on C9 equatorial; Br24 on C23 equatorial", "energy_above_the_lowest_kj_per_mol": 15.2}
{"conformer": "5", "shape": "C1-C2-O3-N4 -179°; C2-O3-N4-C5 179°; N4-C5-C6-C7 127°; S8-C9-C10-N11 54°; C9-C10-N11-H36 -61°; hydrogen bond N22-H···N15 2.05 Å", "energy_above_the_lowest_kj_per_mol": 18.3}